Calculated conformers (isolated molecules, atoms numbered as in the SMILES, hydrogens last, from a machine-learned potential, ±0.1 kcal/mol):

O=N[C@@H](CF)CCCl

conformer: shape | ΔE (kcal/mol)
1: O1-N2-C3-C4 7°; N2-C3-C4-F5 77°; N2-C3-C6-C7 178°; C3-C6-C7-Cl8 -59° | 0.00
2: O1-N2-C3-C4 127°; N2-C3-C4-F5 -67°; N2-C3-C6-C7 70°; C3-C6-C7-Cl8 67° | 0.25
3: O1-N2-C3-C4 127°; N2-C3-C4-F5 -67°; N2-C3-C6-C7 67°; C3-C6-C7-Cl8 177° | 0.64
4: O1-N2-C3-C4 136°; N2-C3-C4-F5 -64°; N2-C3-C6-C7 -173°; C3-C6-C7-Cl8 -57° | 1.23
5: O1-N2-C3-C4 123°; N2-C3-C4-F5 178°; N2-C3-C6-C7 70°; C3-C6-C7-Cl8 179° | 1.60

O=N[C@@H](CF)Cc1ccc(Cl)cc1

1: O1-N2-C3-C4 6°; N2-C3-C4-F5 75°; N2-C3-C6-C7 169°; C3-C6-C7-C8 96° | 0.00
2: O1-N2-C3-C4 -1°; N2-C3-C4-F5 -179°; N2-C3-C6-C7 -71°; C3-C6-C7-C8 84° | 0.14
3: O1-N2-C3-C4 128°; N2-C3-C4-F5 -68°; N2-C3-C6-C7 69°; C3-C6-C7-C8 84° | 0.33
4: O1-N2-C3-C4 126°; N2-C3-C4-F5 -70°; N2-C3-C6-C7 -71°; C3-C6-C7-C8 80° | 1.19
5: O1-N2-C3-C4 117°; N2-C3-C4-F5 72°; N2-C3-C6-C7 69°; C3-C6-C7-C8 -91° | 1.40

O=N[C@@H](CF)Cc1ccc([N+](=O)[O-])cc1

1: O1-N2-C3-C4 6°; N2-C3-C4-F5 75°; N2-C3-C6-C7 170°; C3-C6-C7-C8 96°; C9-C10-N11-O12 1° | 0.00
2: O1-N2-C3-C4 0°; N2-C3-C4-F5 180°; N2-C3-C6-C7 -70°; C3-C6-C7-C8 -95°; C9-C10-N11-O12 179° | 0.16
3: O1-N2-C3-C4 152°; N2-C3-C4-F5 73°; N2-C3-C6-C7 179°; C3-C6-C7-C8 95°; C9-C10-N11-O12 179° | 0.24
4: O1-N2-C3-C4 127°; N2-C3-C4-F5 -68°; N2-C3-C6-C7 68°; C3-C6-C7-C8 -95°; C9-C10-N11-O12 -1° | 0.38
5: O1-N2-C3-C4 -8°; N2-C3-C4-F5 -72°; N2-C3-C6-C7 -74°; C3-C6-C7-C8 81°; C9-C10-N11-O12 -179° | 1.22

O=N[C@@H](CF)Oc1ccccc1

1: O1-N2-C3-C4 -120°; N2-C3-C4-F5 62°; N2-C3-O6-C7 78°; C3-O6-C7-C8 173° | 0.00
2: O1-N2-C3-C4 100°; N2-C3-C4-F5 -68°; N2-C3-O6-C7 76°; C3-O6-C7-C8 -3° | 0.23
3: O1-N2-C3-C4 -126°; N2-C3-C4-F5 -163°; N2-C3-O6-C7 90°; C3-O6-C7-C8 63° | 0.51
4: O1-N2-C3-C4 75°; N2-C3-C4-F5 -173°; N2-C3-O6-C7 79°; C3-O6-C7-C8 170° | 0.57
5: O1-N2-C3-C4 -129°; N2-C3-C4-F5 -79°; N2-C3-O6-C7 154°; C3-O6-C7-C8 -171° | 2.48

O=N[C@@H](CO)B(O)O

1: O1-N2-C3-C4 145°; N2-C3-C4-O5 64°; C3-C4-O5-H12 -64°; N2-C3-B6-O7 -93°; C3-B6-O7-H13 3°; hydrogen bond O7-H···O5 1.90 Å | 0.00
2: O1-N2-C3-C4 142°; N2-C3-C4-O5 177°; C3-C4-O5-H12 177°; N2-C3-B6-O7 -151°; C3-B6-O7-H13 1°; hydrogen bond O7-H···O5 1.89 Å | 1.74
3: O1-N2-C3-C4 166°; N2-C3-C4-O5 176°; C3-C4-O5-H12 75°; N2-C3-B6-O7 -143°; C3-B6-O7-H13 -2°; hydrogen bond O7-H···O5 1.92 Å; hydrogen bond O8-H···O1 2.11 Å | 2.49
4: O1-N2-C3-C4 -159°; N2-C3-C4-O5 72°; C3-C4-O5-H12 -179°; N2-C3-B6-O7 -168°; C3-B6-O7-H13 -179°; hydrogen bond O8-H···O1 1.97 Å | 2.50

O=N[C@@H](CO)C[C@@H]1CO1

1: O1-N2-C3-C4 -122°; N2-C3-C4-O5 -156°; C3-C4-O5-H13 -77°; N2-C3-C6-C7 173°; C3-C6-C7-C8 148°; hydrogen bond O5-H···O9 1.95 Å | 0.00
2: O1-N2-C3-C4 124°; N2-C3-C4-O5 -165°; C3-C4-O5-H13 -78°; N2-C3-C6-C7 178°; C3-C6-C7-C8 148°; hydrogen bond O5-H···O9 1.95 Å | 0.64
3: O1-N2-C3-C4 4°; N2-C3-C4-O5 -68°; C3-C4-O5-H13 72°; N2-C3-C6-C7 67°; C3-C6-C7-C8 141°; hydrogen bond O5-H···O1 2.23 Å | 1.20
4: O1-N2-C3-C4 148°; N2-C3-C4-O5 -62°; C3-C4-O5-H13 72°; N2-C3-C6-C7 179°; C3-C6-C7-C8 149° | 1.32
5: O1-N2-C3-C4 138°; N2-C3-C4-O5 65°; C3-C4-O5-H13 -62°; N2-C3-C6-C7 75°; C3-C6-C7-C8 142° | 1.32